Computed bond dissociation enthalpy by substituent (isolated molecules, 298.15 K, machine-learned potential, ±0.5 kcal/mol)

substituent: molecule, product, bond dissociation enthalpy (kcal/mol)
methylsulfonyl: CC(=O)OCC(N)CS(C)(=O)=O, CC(=O)OC[C](N)CS(C)(=O)=O + [H], 85.5
nitro: CC(=O)OCC(N)C[N+](=O)[O-], CC(=O)OC[C](N)C[N+](=O)[O-] + [H], 85.8
chloro: CC(=O)OCC(N)CCl, CC(=O)OC[C](N)CCl + [H], 86.4
tert-butyl: CC(=O)OCC(N)CC(C)(C)C, CC(=O)OC[C](N)CC(C)(C)C + [H], 87.3
methylthio: CSCC(N)COC(C)=O, CSC[C](N)COC(C)=O + [H], 87.7
fluoro: CC(=O)OCC(N)CF, CC(=O)OC[C](N)CF + [H], 87.9
trifluoromethyl: CC(=O)OCC(N)CC(F)(F)F, CC(=O)OC[C](N)CC(F)(F)F + [H], 88.8
cyclopropyl: CC(=O)OCC(N)CC1CC1, CC(=O)OC[C](N)CC1CC1 + [H], 88.9
phenyl: CC(=O)OCC(N)Cc1ccccc1, CC(=O)OC[C](N)Cc1ccccc1 + [H], 89.1
hydroxy: CC(=O)OCC(N)CO, CC(=O)OC[C](N)CO + [H], 89.2
carboxy: CC(=O)OCC(N)CC(=O)O, CC(=O)OC[C](N)CC(=O)O + [H], 89.4
carbamoyl: CC(=O)OCC(N)CC(N)=O, CC(=O)OC[C](N)CC(N)=O + [H], 89.6
aminomethyl: CC(=O)OCC(N)CCN, CC(=O)OC[C](N)CCN + [H], 90.6
isopropyl: CC(=O)OCC(N)CC(C)C, CC(=O)OC[C](N)CC(C)C + [H], 90.6
ethynyl: C#CCC(N)COC(C)=O, C#CC[C](N)COC(C)=O + [H], 90.8
methoxycarbonyl: COC(=O)CC(N)COC(C)=O, COC(=O)C[C](N)COC(C)=O + [H], 91.1
formyl: CC(=O)OCC(N)CC=O, CC(=O)OC[C](N)CC=O + [H], 91.4
acetoxy: CC(=O)OCC(N)COC(C)=O, CC(=O)OC[C](N)COC(C)=O + [H], 91.4
methyl: CCC(N)COC(C)=O, CC[C](N)COC(C)=O + [H], 91.5
amino: CC(=O)OCC(N)CN, CC(=O)OC[C](N)CN + [H], 91.9